Computed deprotonation enthalpies (isolated molecules, 298.15 K, ±1.9 kJ/mol)

C=CC1(CO)CC1:

| ion formed | atom | deprotonation enthalpy (kJ/mol) |
| --- | --- | --- |
| C=CC1(C[O-])CC1 | O | 1552 |

C=CC1(NO)CC1Br:

| ion formed | atom | deprotonation enthalpy (kJ/mol) |
| --- | --- | --- |
| C=CC1(N[O-])CC1Br | O | 1531 |
| C=CC1([N-]O)CC1Br | N | 1552 |